# Geometry (computed, isolated molecules, Å, at the energy minimum)

43
C13H23F2N3O2
C 2.9081 -1.2221 2.6023
H 1.3057 0.6805 0.9627
C 2.5804 -1.0889 1.1063
H -3.1495 2.1435 -2.6358
C 1.2180 -0.4130 1.0358
C -0.6075 -0.0713 -0.4580
C 3.0043 1.0079 3.3906
H -0.0829 0.0223 -2.5490
H 4.7039 0.0223 2.4188
H -0.7956 2.6051 -2.2771
C 3.9030 -0.1874 3.1259
F -1.5983 2.9436 -4.5105
H 3.2133 -2.2355 2.8490
C -2.8839 0.0239 -2.6592
N -1.2370 1.7479 -1.9820
H 2.4710 -2.0672 0.6419
N -2.1041 -1.5183 0.7355
H 3.3980 1.7078 4.1236
C -2.0287 1.6623 -4.3290
H -1.4689 -1.8088 -1.2855
C -2.3452 1.4353 -2.8625
O 0.5156 -0.8754 -0.0888
H -3.3247 0.4982 -0.5851
F -1.0191 0.8539 -4.7516
C -3.0385 -0.3645 -1.1892
H -1.2739 -1.9382 1.1398
N 0.5961 -0.8365 2.2792
O 1.8140 0.4409 3.9241
H -3.8467 -1.0936 -1.1012
C -0.2475 0.7097 -1.7147
C 1.5906 -0.8392 3.3156
H -2.8858 1.5024 -4.9845
H 4.3440 -0.5244 4.0638
H 2.7920 1.5555 2.4651
H -0.8393 0.6475 0.3347
H 0.7069 1.2002 -1.5223
H -2.8109 -2.2399 0.6797
C -1.7914 -1.0127 -0.5976
H 3.3372 -0.5328 0.5553
H -0.2288 -0.3090 2.5336
H -3.8497 -0.0338 -3.1638
H -2.2327 -0.6963 -3.1587
H 1.2883 -1.5020 4.1230
SMILES: N[C@H]1CC[C@H](C(F)F)NC[C@@H]1O[C@@H]1C[C@H]2CCO[C@H]2N1